**Calculated tautomers (isolated molecules, 298.15 K, ±1 kJ/mol)**

| tautomer A | tautomer B | ΔH (A to B) (kJ/mol) | ΔG (A to B) (kJ/mol) |
| --- | --- | --- | --- |
| C=CCN=O | C=CC=NO | -82 | -78 |